Computed conformers of N#Cc1ccc(COCc2ccco2)cc1 (isolated molecules, atoms numbered as in the SMILES, hydrogens last, ±0.4 kJ/mol):

{"conformer": "1", "shape": "C5-C6-C7-O8 -46°; C6-C7-O8-C9 -65°; C7-O8-C9-C10 -57°; O8-C9-C10-C11 115°", "relative_energy_kj_per_mol": 0.0}
{"conformer": "2", "shape": "C5-C6-C7-O8 153°; C6-C7-O8-C9 -86°; C7-O8-C9-C10 67°; O8-C9-C10-C11 -105°", "relative_energy_kj_per_mol": 0.2}
{"conformer": "3", "shape": "C5-C6-C7-O8 -149°; C6-C7-O8-C9 83°; C7-O8-C9-C10 -69°; O8-C9-C10-C11 107°", "relative_energy_kj_per_mol": 0.3}
{"conformer": "4", "shape": "C5-C6-C7-O8 -161°; C6-C7-O8-C9 -173°; C7-O8-C9-C10 -62°; O8-C9-C10-C11 115°", "relative_energy_kj_per_mol": 3.5}
{"conformer": "5", "shape": "C5-C6-C7-O8 142°; C6-C7-O8-C9 171°; C7-O8-C9-C10 -67°; O8-C9-C10-C11 119°", "relative_energy_kj_per_mol": 3.6}